Geometry (computed, gas phase, Å, at the energy minimum)

34
C10H11N5O7S
H 3.069 -1.814 -1.513
C 3.220 0.964 3.603
N 3.213 -0.603 0.871
C -3.713 0.006 -2.225
N 2.628 -1.946 2.557
C -4.602 1.266 -3.671
N 2.525 -1.662 0.472
H 0.724 0.688 2.245
O 0.268 0.117 1.599
O -3.534 1.261 -1.747
H 1.034 -0.915 -2.460
H 1.747 -2.880 -0.969
H -4.080 3.120 -2.523
O -0.076 -1.144 -0.734
C 2.162 -1.877 -0.917
C -4.116 2.063 -2.700
S -3.151 -1.356 -1.300
H 3.511 2.325 4.817
O 2.063 1.220 3.406
O -0.254 2.064 0.595
H -2.819 0.317 0.386
O 3.927 -0.025 3.033
C 3.246 -0.827 2.171
H -2.078 -1.245 0.775
C -0.864 -0.008 -0.472
N -4.331 -0.064 -3.357
N 2.163 -2.473 1.445
H 1.505 0.148 -1.120
C -0.248 0.861 0.622
H -0.969 0.624 -1.356
H -5.121 1.538 -4.571
O 4.029 1.615 4.423
C -2.224 -0.503 -0.008
C 1.147 -0.854 -1.374
SMILES: O=C(O)Oc1nnn(CCO[C@@H](CSc2ncco2)C(=O)O)n1